Calculated acidities (gas phase, 298.15 K, ±2 kJ/mol):

CSC(CCOC(C)=O)COC(C)=O:

| ion formed | atom | deprotonation enthalpy (kJ/mol) |
| --- | --- | --- |
| [CH2-]C(=O)OCC(CCOC(C)=O)SC | C | 1523 |
| [CH2-]C(=O)OCCC(COC(C)=O)SC | C | 1532 |

CSC(CC[N+](=O)[O-])COC(C)=O:

| ion formed | atom | deprotonation enthalpy (kJ/mol) |
| --- | --- | --- |
| CSC(C[CH-][N+](=O)[O-])COC(C)=O | C | 1456 |
| [CH2-]C(=O)OCC(CC[N+](=O)[O-])SC | C | 1510 |

CSCC(C#N)CCC=O:

| ion formed | atom | deprotonation enthalpy (kJ/mol) |
| --- | --- | --- |
| CSCC(C#N)C[CH-]C=O | C | 1462 |
| CSC[C-](C#N)CCC=O | C | 1507 |

CSCC(CCN)N(C)C:

| ion formed | atom | deprotonation enthalpy (kJ/mol) |
| --- | --- | --- |
| CSCC(CC[NH-])N(C)C | N | 1627 |

CSCC(Cl)CCC(=O)O:

| ion formed | atom | deprotonation enthalpy (kJ/mol) |
| --- | --- | --- |
| CSCC(Cl)CCC(=O)[O-] | O | 1410 |
| CSCC(Cl)C[CH-]C(=O)O | C | 1494 |